Electron affinities of radicals, calculated (gas phase, 298.15 K, machine-learned potential, ±0.6 kcal/mol):

| radical | anion | electron affinity (kcal/mol) |
| --- | --- | --- |
| NC[C]1CCC(C(=O)O)C1=O | NC[C-]1CCC(C(=O)O)C1=O | 64.5 |
| NCC1CC[C](C(=O)O)C1=O | NCC1CC[C-](C(=O)O)C1=O | 70.6 |
| NCC1CCC(C([O])=O)C1=O | NCC1CCC(C(=O)[O-])C1=O | 89.9 |
| [NH]CC1CCC(C(F)F)C1=O | [NH-]CC1CCC(C(F)F)C1=O | 33.6 |
| NC[C]1CCC(C(F)F)C1=O | NC[C-]1CCC(C(F)F)C1=O | 50.0 |
| NCC1CC[C](C(F)F)C1=O | NCC1CC[C-](C(F)F)C1=O | 59.8 |
| [NH]CC1CCC(c2ccc(C(F)(F)F)cc2)C1=O | [NH-]CC1CCC(c2ccc(C(F)(F)F)cc2)C1=O | 37.2 |
| NC[C]1CCC(c2ccc(C(F)(F)F)cc2)C1=O | NC[C-]1CCC(c2ccc(C(F)(F)F)cc2)C1=O | 51.1 |
| NCC1CC[C](c2ccc(C(F)(F)F)cc2)C1=O | NCC1CC[C-](c2ccc(C(F)(F)F)cc2)C1=O | 57.2 |
| [NH]CC1CCC(c2ccc(Cl)cc2)C1=O | [NH-]CC1CCC(c2ccc(Cl)cc2)C1=O | 32.3 |
| NC[C]1CCC(c2ccc(Cl)cc2)C1=O | NC[C-]1CCC(c2ccc(Cl)cc2)C1=O | 49.1 |
| NCC1CC[C](c2ccc(Cl)cc2)C1=O | NCC1CC[C-](c2ccc(Cl)cc2)C1=O | 52.1 |
| [NH]c1ccc(C2CCC(C(F)(F)F)C2=O)cc1 | [NH-]c1ccc(C2CCC(C(F)(F)F)C2=O)cc1 | 46.2 |
| Nc1ccc([C]2CCC(C(F)(F)F)C2=O)cc1 | Nc1ccc([C-]2CCC(C(F)(F)F)C2=O)cc1 | 48.9 |
| Nc1ccc(C2CC[C](C(F)(F)F)C2=O)cc1 | Nc1ccc(C2CC[C-](C(F)(F)F)C2=O)cc1 | 61.6 |
| [NH]c1ccc(C2CCC(OC(F)(F)F)C2=O)cc1 | [NH-]c1ccc(C2CCC(OC(F)(F)F)C2=O)cc1 | 44.6 |
| Nc1ccc([C]2CCC(OC(F)(F)F)C2=O)cc1 | Nc1ccc([C-]2CCC(OC(F)(F)F)C2=O)cc1 | 50.2 |
| Nc1ccc(C2CC[C](OC(F)(F)F)C2=O)cc1 | Nc1ccc(C2CC[C-](OC(F)(F)F)C2=O)cc1 | 51.7 |
| [O]C(=O)C1CCCC1=O | O=C([O-])C1CCCC1=O | 87.2 |
| O=C(O)[C]1CCCC1=O | O=C(O)[C-]1CCCC1=O | 69.3 |
| [O]C(=O)CC1CCC(c2ccco2)C1=O | O=C([O-])CC1CCC(c2ccco2)C1=O | 88.1 |
| O=C(O)[CH]C1CCC(c2ccco2)C1=O | O=C(O)[CH-]C1CCC(c2ccco2)C1=O | 49.5 |
| O=C(O)C[C]1CCC(c2ccco2)C1=O | O=C(O)C[C-]1CCC(c2ccco2)C1=O | 66.1 |
| O=C(O)CC1CC[C](c2ccco2)C1=O | O=C(O)CC1CC[C-](c2ccco2)C1=O | 61.2 |
| [O]C(=O)CC1CCC(c2ccncc2)C1=O | O=C([O-])CC1CCC(c2ccncc2)C1=O | 92.5 |
| O=C(O)[CH]C1CCC(c2ccncc2)C1=O | O=C(O)[CH-]C1CCC(c2ccncc2)C1=O | 52.8 |
| O=C(O)C[C]1CCC(c2ccncc2)C1=O | O=C(O)C[C-]1CCC(c2ccncc2)C1=O | 68.9 |
| O=C(O)CC1CC[C](c2ccncc2)C1=O | O=C(O)CC1CC[C-](c2ccncc2)C1=O | 74.1 |
| O=C1[C](Br)CCC1c1ccccc1 | O=C1[C-](Br)CCC1c1ccccc1 | 51.9 |
| O=C1[C](c2ccccc2)CCC1Br | O=C1[C-](c2ccccc2)CCC1Br | 54.4 |
| O=C1[C](C(F)F)CCC1C1CO1 | O=C1[C-](C(F)F)CCC1C1CO1 | 60.3 |
| O=C1[C](C2CO2)CCC1C(F)F | O=C1[C-](C2CO2)CCC1C(F)F | 52.7 |
| O=C1[C](c2cccs2)CCC1CCl | O=C1[C-](c2cccs2)CCC1CCl | 50.6 |